Calculated positions (Å), relaxed positions (Å), forces (eV/Å, ±0.009) and work on the way back, half of force times distance (eV), distorted molecules. Atoms in the order of the SMILES, hydrogens last

**C=CC/C=C\C=N\C=C**

{"atoms": ["C", "C", "C", "C", "C", "C", "N", "C", "C", "H", "H", "H", "H", "H", "H", "H", "H", "H", "H", "H"],
 "positions": [[-2.104, 2.481, 0.609], [-2.504, 1.23, 1.141], [-1.337, 0.105, 1.717], [0.085, 0.691, 1.85], [0.882, 0.254, 1.059], [0.687, -0.536, -0.329], [1.896, -0.815, -1.182], [1.359, -1.688, -2.225], [2.408, -1.933, -2.986], [-1.024, 2.55, 0.676], [-2.99, 3.145, 0.365], [-3.461, 0.808, 1.318], [-1.451, -0.223, 2.689], [-1.5, -0.733, 1.346], [0.406, 1.375, 2.469], [1.954, 0.806, 1.087], [-0.158, -0.79, -0.455], [0.483, -1.84, -2.207], [2.186, -2.543, -3.908], [3.557, -1.643, -2.675]],
 "relaxed_positions": [[-2.053, 2.286, 0.675], [-2.368, 1.139, 1.275], [-1.381, 0.106, 1.753], [0.036, 0.587, 1.776], [1.0, 0.29, 0.889], [0.825, -0.545, -0.283], [1.815, -0.783, -1.066], [1.55, -1.59, -2.175], [2.515, -1.906, -3.043], [-1.024, 2.565, 0.491], [-2.823, 2.97, 0.35], [-3.412, 0.895, 1.434], [-1.663, -0.193, 2.766], [-1.488, -0.791, 1.142], [0.29, 1.257, 2.589], [1.995, 0.696, 1.019], [-0.166, -0.958, -0.492], [0.532, -1.956, -2.308], [2.306, -2.532, -3.896], [3.518, -1.535, -2.897]],
 "forces": [[-2.914, -4.021, 2.01], [4.232, 0.388, 0.503], [0.049, 10.648, 2.687], [-9.482, -1.672, 1.254], [11.019, -2.095, -10.353], [16.888, 4.311, 2.979], [-8.002, 0.343, 4.305], [14.353, 4.973, 2.04], [1.97, -2.024, -2.602], [-0.229, 1.16, -0.602], [2.012, -0.338, -0.027], [-1.054, 0.336, -0.286], [-1.606, 0.288, 2.809], [-0.421, -7.215, -4.932], [0.582, 3.273, 3.728], [-2.01, -1.822, -0.199], [-11.157, -3.914, -2.641], [-11.706, -2.586, -0.598], [0.965, 0.58, 0.866], [-3.491, -0.613, -0.942]],
 "work": [[0.384], [0.304], [0.053], [0.273], [1.492], [1.214], [0.579], [1.665], [0.152], [0.064], [0.198], [-0.028], [0.283], [0.71], [-0.003], [0.066], [0.422], [-0.107], [0.066], [0.14]]}

Sum of the work: 7.928 eV. Energy above the relaxed shape: 7.965 eV

**O=C(Cc1ccncc1)NO**

{"atoms": ["O", "C", "C", "C", "C", "C", "N", "C", "C", "N", "O", "H", "H", "H", "H", "H", "H", "H", "H"],
 "positions": [[-0.605, -3.133, 0.812], [-0.524, -1.971, 0.441], [0.233, -0.912, 1.217], [0.395, 0.404, 0.512], [1.481, 0.643, -0.326], [1.573, 1.863, -0.986], [0.671, 2.839, -0.869], [-0.368, 2.605, -0.064], [-0.548, 1.419, 0.638], [-1.147, -1.471, -0.732], [-1.755, -2.577, -1.427], [-0.301, -0.782, 2.159], [1.202, -1.348, 1.455], [2.251, -0.106, -0.461], [2.413, 2.067, -1.638], [-1.091, 3.406, 0.024], [-1.414, 1.291, 1.274], [-0.868, -0.793, -1.227], [-1.563, -3.355, -0.868]],
 "relaxed_positions": [[-0.605, -3.133, 0.812], [-0.524, -1.971, 0.441], [0.233, -0.912, 1.217], [0.395, 0.404, 0.512], [1.481, 0.643, -0.326], [1.573, 1.863, -0.986], [0.671, 2.839, -0.869], [-0.368, 2.605, -0.064], [-0.548, 1.419, 0.638], [-1.186, -1.563, -0.664], [-1.755, -2.577, -1.427], [-0.301, -0.782, 2.159], [1.202, -1.348, 1.455], [2.251, -0.106, -0.461], [2.413, 2.067, -1.638], [-1.091, 3.406, 0.024], [-1.414, 1.291, 1.274], [-0.868, -0.793, -1.227], [-1.563, -3.355, -0.868]],
 "forces": [[-0.341, 0.819, -0.644], [-0.04, 1.33, -1.22], [0.003, -0.106, 0.151], [0.004, 0.019, -0.002], [0.002, -0.017, 0.003], [0.026, -0.014, 0.003], [-0.005, 0.024, -0.013], [-0.011, -0.023, 0.029], [-0.01, 0.017, -0.004], [-2.762, -9.991, 6.904], [0.123, 1.345, -0.599], [0.019, 0.018, 0.019], [0.028, 0.014, 0.031], [-0.006, 0.009, -0.004], [-0.006, -0.001, 0.0], [0.009, -0.014, -0.001], [0.004, 0.0, -0.004], [2.707, 6.065, -4.892], [0.255, 0.506, 0.242]],
 "work": [[0.0], [0.0], [0.0], [0.0], [0.0], [0.0], [0.0], [0.0], [0.0], [0.748], [0.0], [0.0], [0.0], [0.0], [0.0], [0.0], [0.0], [0.0], [0.0]]}

Sum of the work: 0.748 eV. Energy above the relaxed shape: 0.694 eV

**C[C@H](C[S@](C)=O)OC(=O)CB(O)O**

{"atoms": ["C", "C", "C", "S", "C", "O", "O", "C", "O", "C", "B", "O", "O", "H", "H", "H", "H", "H", "H", "H", "H", "H", "H", "H", "H", "H"],
 "positions": [[0.584, -2.127, 1.96], [0.271, -0.655, 1.68], [-1.206, -0.593, 1.194], [-1.716, 1.1, 0.981], [-3.389, 0.764, 0.548], [-1.107, 1.737, -0.269], [1.191, -0.003, 0.853], [1.323, -0.409, -0.472], [0.682, -1.377, -0.972], [2.336, 0.373, -1.207], [1.735, 1.224, -2.405], [2.596, 1.382, -3.449], [0.529, 1.78, -2.414], [0.022, -2.489, 2.745], [1.648, -2.176, 2.257], [0.514, -2.781, 1.034], [0.295, -0.102, 2.564], [-1.888, -1.053, 1.836], [-1.328, -1.057, 0.143], [-3.396, 0.155, -0.328], [-3.897, 0.29, 1.397], [-3.897, 1.706, 0.302], [2.856, 1.052, -0.499], [3.051, -0.309, -1.631], [2.188, 1.979, -4.115], [-0.042, 1.657, -1.635]],
 "relaxed_positions": [[0.625, -2.129, 1.944], [0.232, -0.691, 1.661], [-1.192, -0.578, 1.134], [-1.723, 1.139, 0.979], [-3.416, 0.765, 0.526], [-1.101, 1.709, -0.246], [1.186, -0.018, 0.82], [1.334, -0.44, -0.457], [0.711, -1.361, -0.925], [2.345, 0.369, -1.198], [1.745, 1.221, -2.402], [2.588, 1.412, -3.461], [0.52, 1.782, -2.442], [0.002, -2.523, 2.746], [1.663, -2.166, 2.268], [0.505, -2.751, 1.062], [0.3, -0.118, 2.587], [-1.869, -1.038, 1.857], [-1.303, -1.056, 0.161], [-3.411, 0.131, -0.358], [-3.918, 0.279, 1.361], [-3.895, 1.715, 0.305], [2.87, 1.034, -0.513], [3.07, -0.324, -1.624], [2.176, 1.968, -4.125], [-0.043, 1.669, -1.661]],
 "forces": [[2.612, 0.348, -2.572], [-2.008, -2.094, -0.999], [1.59, 0.316, -3.742], [0.592, 1.838, -0.543], [-0.892, 0.508, 0.399], [-0.526, -1.101, 1.239], [0.413, -0.154, -1.917], [-1.759, -2.93, -0.33], [1.785, 3.078, 1.794], [0.025, 0.754, 0.777], [0.618, -0.386, 0.308], [-0.588, 0.919, -0.981], [-0.705, 0.379, -0.178], [-1.365, -0.787, 1.547], [-0.387, -0.068, 0.016], [-0.261, 0.942, 1.169], [0.284, 0.805, 1.602], [-0.881, -0.669, 1.328], [0.378, 0.451, 1.642], [-0.047, -0.621, -0.563], [0.123, 0.04, -0.264], [0.344, -0.203, 0.231], [-0.231, -0.386, -0.476], [0.29, -0.307, -0.092], [0.522, -0.704, 0.67], [0.075, 0.031, -0.065]],
 "work": [[0.074], [0.086], [0.126], [0.034], [0.008], [0.028], [0.032], [0.033], [0.093], [0.002], [0.004], [0.022], [0.006], [0.028], [-0.003], [0.032], [0.013], [0.001], [0.02], [0.016], [0.003], [0.0], [0.005], [0.005], [-0.003], [0.001]]}

Sum of the work: 0.665 eV. Energy above the relaxed shape: 0.674 eV

**CC(=O)O/C(=C/CC(=O)O)C1CC1**

{"atoms": ["C", "C", "O", "O", "C", "C", "C", "C", "O", "O", "C", "C", "C", "H", "H", "H", "H", "H", "H", "H", "H", "H", "H", "H", "H"],
 "positions": [[-2.647, -2.468, 1.298], [-1.987, -1.457, 1.318], [-1.918, -0.554, 2.168], [-1.287, -1.002, 0.195], [-0.428, 0.028, 0.085], [-0.675, 0.954, -0.781], [0.226, 2.169, -1.064], [0.977, 2.214, -2.343], [0.584, 1.34, -3.281], [1.597, 3.262, -2.524], [0.731, -0.145, 0.978], [1.47, -1.375, 1.171], [2.143, -0.216, 0.573], [-3.314, -2.567, 2.029], [-2.084, -3.52, 1.197], [-3.375, -2.58, 0.288], [-1.58, 0.873, -1.485], [-0.256, 3.034, -0.841], [1.205, 2.28, -0.118], [2.042, 3.382, -3.453], [0.491, 0.349, 2.04], [1.915, -1.744, 1.971], [1.239, -2.233, 0.476], [2.338, 0.016, -0.463], [2.826, 0.424, 1.235]],
 "relaxed_positions": [[-2.792, -2.566, 1.177], [-1.977, -1.313, 1.263], [-1.902, -0.582, 2.214], [-1.31, -1.099, 0.103], [-0.41, -0.022, 0.098], [-0.616, 0.919, -0.819], [0.264, 2.109, -1.002], [0.87, 2.174, -2.38], [0.712, 1.375, -3.262], [1.64, 3.273, -2.522], [0.716, -0.116, 1.057], [1.522, -1.386, 1.081], [2.132, -0.126, 0.542], [-3.432, -2.64, 2.05], [-2.125, -3.424, 1.134], [-3.387, -2.563, 0.266], [-1.47, 0.815, -1.475], [-0.299, 3.034, -0.857], [1.073, 2.128, -0.275], [1.984, 3.248, -3.423], [0.546, 0.353, 2.015], [1.853, -1.748, 2.042], [1.254, -2.15, 0.367], [2.271, -0.067, -0.527], [2.883, 0.374, 1.135]],
 "forces": [[-8.074, -17.198, -6.23], [11.094, 19.715, 0.642], [-1.094, -2.149, 0.969], [-2.035, -4.089, -2.28], [0.938, -1.833, 2.382], [-0.677, 2.817, -3.56], [4.282, -3.295, 3.907], [-6.888, -7.567, -4.122], [2.914, 3.848, 3.796], [4.625, 4.675, -2.893], [-1.673, 2.925, 4.368], [-0.979, -2.399, -5.466], [1.899, 3.284, 0.428], [-2.25, -0.248, 3.211], [-0.781, 2.377, 0.26], [2.07, 0.604, 2.267], [1.379, 0.077, 1.415], [-1.533, 2.712, 0.092], [-2.836, -0.618, -2.574], [-1.49, -0.863, 2.345], [0.659, -0.699, -2.45], [1.115, -1.023, 4.128], [0.18, 1.092, 0.524], [0.029, -0.824, -0.251], [-0.872, -1.322, -0.909]],
 "work": [[1.805], [1.457], [0.044], [0.327], [0.07], [-0.002], [0.301], [0.596], [0.29], [0.122], [0.227], [0.234], [0.131], [0.176], [0.122], [-0.032], [0.081], [0.032], [0.436], [0.136], [0.047], [0.114], [0.018], [0.041], [0.054]]}

Sum of the work: 6.827 eV. Energy above the relaxed shape: 6.502 eV

**C=C[C@H](C#CC)OC(=O)CCC**

{"atoms": ["C", "C", "C", "C", "C", "C", "O", "C", "O", "C", "C", "C", "H", "H", "H", "H", "H", "H", "H", "H", "H", "H", "H", "H", "H", "H"],
 "positions": [[-1.725, -2.9, 1.931], [-0.871, -1.681, 1.987], [-1.037, -0.715, 0.787], [-1.862, -1.009, -0.289], [-2.402, -1.335, -1.351], [-3.23, -1.763, -2.416], [0.403, -0.512, 0.443], [0.584, 0.768, -0.017], [-0.154, 1.675, -0.107], [2.081, 0.79, -0.468], [2.628, 2.312, -0.642], [2.709, 2.919, 0.708], [-1.592, -3.555, 2.832], [-2.337, -3.106, 1.067], [-0.302, -1.45, 2.856], [-1.404, 0.227, 1.28], [-3.365, -2.79, -2.49], [-4.192, -1.225, -2.46], [-2.641, -1.449, -3.347], [2.071, 0.286, -1.458], [2.702, 0.224, 0.227], [1.916, 2.861, -1.231], [3.52, 2.24, -1.09], [3.104, 4.004, 0.596], [3.433, 2.397, 1.355], [1.785, 3.031, 1.243]],
 "relaxed_positions": [[-1.666, -2.863, 1.944], [-0.974, -1.729, 1.96], [-1.001, -0.692, 0.875], [-1.782, -1.068, -0.301], [-2.424, -1.376, -1.274], [-3.2, -1.734, -2.455], [0.381, -0.469, 0.505], [0.654, 0.749, -0.011], [-0.155, 1.634, -0.097], [2.084, 0.819, -0.479], [2.587, 2.246, -0.621], [2.743, 2.941, 0.725], [-1.614, -3.554, 2.771], [-2.298, -3.119, 1.105], [-0.34, -1.476, 2.8], [-1.387, 0.248, 1.269], [-3.358, -2.81, -2.506], [-4.173, -1.245, -2.438], [-2.681, -1.421, -3.359], [2.111, 0.296, -1.439], [2.702, 0.238, 0.206], [1.894, 2.806, -1.248], [3.547, 2.224, -1.139], [3.116, 3.957, 0.602], [3.446, 2.401, 1.36], [1.788, 2.997, 1.244]],
 "forces": [[4.208, 3.932, 2.165], [-5.45, -4.943, -2.771], [2.545, 1.185, 4.727], [-1.646, -1.729, -3.932], [1.128, 0.7, 3.977], [0.476, 2.491, -2.857], [-2.387, 1.538, -0.528], [4.712, -2.079, -0.468], [-1.971, 0.965, 0.178], [-0.566, 1.998, -1.023], [-4.215, -2.728, 1.943], [1.949, 2.603, 0.715], [-0.618, 0.38, -1.282], [0.011, -0.118, 0.144], [0.448, 0.351, 0.206], [0.481, -0.469, -0.688], [-0.281, -1.791, 0.148], [0.408, -0.304, 0.134], [-1.049, -0.492, 0.799], [0.172, 0.137, 0.591], [-0.11, 0.029, -0.098], [-0.181, 0.091, -0.496], [3.25, 0.008, -1.695], [-0.488, -1.613, 0.312], [-0.271, 0.133, -0.193], [-0.555, -0.274, -0.01]],
 "work": [[0.211], [0.437], [0.267], [0.009], [0.126], [0.099], [0.043], [0.183], [-0.018], [0.034], [0.197], [0.068], [0.046], [0.004], [-0.019], [0.003], [0.016], [0.008], [0.009], [0.01], [0.001], [0.004], [0.085], [0.036], [-0.002], [0.004]]}

Sum of the work: 1.861 eV. Energy above the relaxed shape: 1.943 eV